Conformers of C1CC[C@@H]2SC[C@H]3NCCC[C@@H]3[C@H]2C1, calculated (gas phase, atoms numbered as in the SMILES, hydrogens last, machine-learned potential, ±0.4 kJ/mol)

| conformer | shape | energy above the lowest (kJ/mol) |
| --- | --- | --- |
| 1 | S5 on C4 equatorial; C12 on C13 equatorial; C3 on C4 equatorial; N8 on C7 equatorial; C11 on C12 equatorial; C14 on C13 equatorial; C6 on C7 equatorial; C13 on C12 equatorial | 0.0 |
| 2 | differs in other angles | 23.9 |
| 3 | differs in other angles | 27.4 |